**Computed acidities of COP(=O)(OC)C1CC(OC(C)=O)CO1 (gas phase, 298.15 K, ±3 kJ/mol)**

ion formed: atom, deprotonation enthalpy (kJ/mol)
[CH2-]C(=O)OC1COC(P(=O)(OC)OC)C1: C, 1527.5